## Deprotonation enthalpies, computed (isolated molecules, 298.15 K, from a machine-learned potential, ±2 kJ/mol)

### COC1Nc2nnncc2C1Cl

{"ion_formed": "COC1[N-]c2nnncc2C1Cl", "atom": "N", "deprotonation_enthalpy_kj_per_mol": 1403.1}

### CC(O)=CC(=O)Cc1ccc(C)cc1

{"ion_formed": "CC([O-])=CC(=O)Cc1ccc(C)cc1", "atom": "O", "deprotonation_enthalpy_kj_per_mol": 1430.0}
{"ion_formed": "CC(O)=CC(=O)[CH-]c1ccc(C)cc1", "atom": "C", "deprotonation_enthalpy_kj_per_mol": 1438.8}

### NC(=O)N1CCOC(Cl)C1

{"ion_formed": "[NH-]C(=O)N1CCOC(Cl)C1", "atom": "N", "deprotonation_enthalpy_kj_per_mol": 1477.9}

### NC(=S)CCCO

{"ion_formed": "[NH-]C(=S)CCCO", "atom": "N", "deprotonation_enthalpy_kj_per_mol": 1435.8}